Computed proton affinities of CC(=O)NCC=CCN (isolated molecules, 298.15 K, from a machine-learned potential, ±2 kJ/mol):

| ion formed | atom | proton affinity (kJ/mol) |
| --- | --- | --- |
| CC(=O)NCC=CC[NH3+] | N | 1001 |
| CC(=[OH+])NCC=CCN | O | 945 |